Computed deprotonation enthalpies (isolated molecules, 298.15 K, ±3 kJ/mol):

C=Cc1ccc2[nH]c(OC(C)NN)c(OCC)c2c1

ion formed: atom, deprotonation enthalpy (kJ/mol)
C=Cc1ccc2[n-]c(OC(C)NN)c(OCC)c2c1: N, 1416.9

C=Cc1ccc2nc(B(O)O)cnc2c1

C=Cc1ccc2nc(B([O-])O)cnc2c1: O, 1434.1

C=Cc1cccc(NC(=O)c2cn[nH]n2)c1

C=Cc1cccc(NC(=O)c2cn[n-]n2)c1: N, 1370.6
C=Cc1cccc([N-]C(=O)c2cn[nH]n2)c1: N, 1441.4

C=Cc1cccc([Si](C)(CBr)CC=NO)c1NN

C=Cc1cccc([Si](C)(CBr)CC=NO)c1[N-]N: N, 1449.1